Relaxed molecules: computed positions (pm); atoms in the order of the SMILES, hydrogens last

C=C/C=C(\B(O)O)C(=O)c1ccncc1

Bonds of each atom but hydrogen, with their lengths:
C1: C2 134.2, H16 108.0, H17 108.2
C2: C1 134.2, C3 145.0, H18 107.9
C3: C2 145.0, C4 135.7, H19 108.6
C4: C3 135.7, B5 158.1, C8 148.4
B5: C4 158.1, O6 136.5, O7 135.2
O6: B5 136.5, H20 96.1
O7: B5 135.2, H21 97.0
C8: C4 148.4, O9 122.6, C10 149.9
O9: C8 122.6
C10: C8 149.9, C11 139.2, C15 139.1
C11: C10 139.2, C12 138.8, H22 108.0
C12: C11 138.8, N13 133.7, H23 108.1
N13: C12 133.7, C14 133.3
C14: N13 133.3, C15 139.0, H24 108.3
C15: C10 139.1, C14 139.0, H25 108.1

Double bonds: C1=C2, C3=C4, C8=O9
Aromatic bonds: C10:C11, C10:C15, C11:C12, C12:N13, N13:C14, C14:C15

Angles: C1–C2–C3 121°, C2–C3–C4 127°, C3–C4–B5 125°, C3–C4–C8 117°, B5–C4–C8 117°, C4–B5–O6 120°, C4–B5–O7 121°, O6–B5–O7 119°, C4–C8–O9 121°, C4–C8–C10 121°, O9–C8–C10 118°, C8–C10–C11 119°, C8–C10–C15 123°, C11–C10–C15 118°, C10–C11–C12 119°, C11–C12–N13 124°, C12–N13–C14 117°, N13–C14–C15 124°, C10–C15–C14 119°

atom x y z
C1 18.2 -354.4 -89.6
C2 34.6 -276.9 18.7
C3 33.5 -132.4 6.9
C4 51.1 -42.1 106.6
B5 81.6 -77.3 257.7
O6 49.3 -200.8 306.0
O7 138.0 13.0 341.0
C8 56.6 101.2 68.5
O9 122.5 181.8 133.3
C10 -19.2 152.2 -50.3
C11 34.5 257.5 -123.9
C12 -38.1 307.9 -230.9
N13 -158.9 262.8 -266.3
C14 -210.3 163.6 -193.6
C15 -144.8 104.4 -86.2
H16 18.4 -462.1 -82.2
H17 4.4 -311.1 -187.8
H18 48.0 -320.4 116.5
H19 20.0 -95.9 -94.5
H20 73.2 -207.6 398.8
H21 155.6 95.4 292.9
H22 130.7 298.7 -97.4
H23 1.9 388.6 -290.7
H24 -308.8 129.4 -222.8
H25 -192.0 24.3 -31.1

C[C@H]1CC[C@@H](C(F)F)C1=O

Bonds of each atom but hydrogen, with their lengths:
C1: C2 151.5, H11 109.1, H12 108.8, H13 108.9
C2: C1 151.5, C3 152.9, C9 151.7, H14 109.8
C3: C2 152.9, C4 153.7, H15 109.0, H16 108.9
C4: C3 153.7, C5 153.3, H17 109.0, H18 108.7
C5: C4 153.3, C6 150.7, C9 153.3, H19 109.1
C6: C5 150.7, F7 136.4, F8 135.9, H20 108.9
F7: C6 136.4
F8: C6 135.9
C9: C2 151.7, C5 153.3, O10 120.5
O10: C9 120.5

Double bond: C9=O10

Angles: C1–C2–C3 117°, C1–C2–C9 113°, C3–C2–C9 103°, C2–C3–C4 105°, C3–C4–C5 105°, C4–C5–C6 114°, C4–C5–C9 105°, C6–C5–C9 109°, C5–C6–F7 110°, C5–C6–F8 110°, F7–C6–F8 107°, C2–C9–C5 109°, C2–C9–O10 127°, C5–C9–O10 124°

atom x y z
C1 -174.5 -107.0 -144.0
C2 -84.6 5.4 -96.8
C3 -113.5 63.4 41.7
C4 16.9 134.0 82.0
C5 128.7 46.6 24.0
C6 190.6 -48.0 123.7
F7 93.4 -118.7 188.1
F8 257.7 21.6 219.2
C9 61.3 -35.1 -86.8
O10 116.9 -120.0 -151.8
H11 -175.6 -187.6 -70.5
H12 -138.3 -148.0 -238.1
H13 -276.6 -71.9 -157.9
H14 -86.2 87.6 -169.6
H15 -134.6 -18.1 110.9
H16 -198.9 130.9 41.8
H17 21.2 232.9 36.3
H18 26.4 146.9 189.5
H19 210.7 103.9 -19.5
H20 259.2 -119.0 77.8